Bond dissociation enthalpy by substituent, computed (isolated molecules, 298.15 K, ±2 kJ/mol):

| substituent | molecule | product | bond dissociation enthalpy (kJ/mol) |
| --- | --- | --- | --- |
| acetyl | CC(=O)c1cocc1C(C)=O | CC(=O)c1[c]occ1C(C)=O + [H] | 498 |
| aminomethyl | CC(=O)c1cocc1CN | CC(=O)c1co[c]c1CN + [H] | 504 |
| phenyl | CC(=O)c1cocc1-c1ccccc1 | CC(=O)c1co[c]c1-c1ccccc1 + [H] | 504 |
| benzyl | CC(=O)c1cocc1Cc1ccccc1 | CC(=O)c1co[c]c1Cc1ccccc1 + [H] | 505 |
| methoxy | COc1cocc1C(C)=O | COc1[c]occ1C(C)=O + [H] | 505 |
| chloro | CC(=O)c1cocc1Cl | CC(=O)c1co[c]c1Cl + [H] | 510 |
| nitro | CC(=O)c1cocc1[N+](=O)[O-] | CC(=O)c1co[c]c1[N+](=O)[O-] + [H] | 512 |
| carboxy | CC(=O)c1cocc1C(=O)O | CC(=O)c1co[c]c1C(=O)O + [H] | 512 |